## Effects of one substituent (calculated, isolated molecules, 298.15 K, machine-learned potential, ±3 kJ/mol)

### Bond dissociation enthalpy

substituent: molecule | product | bond dissociation enthalpy (kJ/mol)
methylsulfonyl: CC(=O)CC(=O)Nc1cccc(S(C)(=O)=O)c1 | CC(=O)CC(=O)Nc1[c]ccc(S(C)(=O)=O)c1 + [H] | 475
formyl: CC(=O)CC(=O)Nc1cccc(C=O)c1 | CC(=O)CC(=O)Nc1[c]ccc(C=O)c1 + [H] | 475
hydroxymethyl: CC(=O)CC(=O)Nc1cccc(CO)c1 | CC(=O)CC(=O)Nc1[c]ccc(CO)c1 + [H] | 476
cyclopropyl: CC(=O)CC(=O)Nc1cccc(C2CC2)c1 | CC(=O)CC(=O)Nc1[c]ccc(C2CC2)c1 + [H] | 477
acetamido: CC(=O)CC(=O)Nc1cccc(NC(C)=O)c1 | CC(=O)CC(=O)Nc1[c]ccc(NC(C)=O)c1 + [H] | 478
fluoro: CC(=O)CC(=O)Nc1cccc(F)c1 | CC(=O)CC(=O)Nc1[c]ccc(F)c1 + [H] | 479
methoxy: COc1cccc(NC(=O)CC(C)=O)c1 | COc1cc[c]c(NC(=O)CC(C)=O)c1 + [H] | 479
dimethylamino: CC(=O)CC(=O)Nc1cccc(N(C)C)c1 | CC(=O)CC(=O)Nc1[c]ccc(N(C)C)c1 + [H] | 480

### Imine formation with methylamine with CN

substituent: molecule | product | reaction enthalpy (kJ/mol)
cyano: N#CC(C=O)COC(F)(F)F | CN=CC(C#N)COC(F)(F)F + O | -31
2-hydroxyethyl: O=CC(CCO)COC(F)(F)F | CN=CC(CCO)COC(F)(F)F + O | -27
cyclobutyl: O=CC(COC(F)(F)F)C1CCC1 | CN=CC(COC(F)(F)F)C1CCC1 + O | -26
4-pyridyl: O=CC(COC(F)(F)F)c1ccncc1 | CN=CC(COC(F)(F)F)c1ccncc1 + O | -26
cyanomethyl: N#CCC(C=O)COC(F)(F)F | CN=CC(CC#N)COC(F)(F)F + O | -25
aminomethyl: NCC(C=O)COC(F)(F)F | CN=CC(CN)COC(F)(F)F + O | -22
H: O=CCCOC(F)(F)F | CN=CCCOC(F)(F)F + O | -20

### Oxidation of the sulfur atom with hydrogen peroxide with OO

mercapto: O=C(CS)SCO | O=C(CS)S(=O)CO + O | -177
4-nitrophenyl: O=C(Cc1ccc([N+](=O)[O-])cc1)SCO | O=C(Cc1ccc([N+](=O)[O-])cc1)S(=O)CO + O | -174
H: CC(=O)SCO | CC(=O)S(=O)CO + O | -172
oxiranyl: O=C(CC1CO1)SCO | O=C(CC1CO1)S(=O)CO + O | -172
fluoromethyl: O=C(CCF)SCO | O=C(CCF)S(=O)CO + O | -170
4-cyanophenyl: N#Cc1ccc(CC(=O)SCO)cc1 | N#Cc1ccc(CC(=O)S(=O)CO)cc1 + O | -170
dimethylamino: CN(C)CC(=O)SCO | CN(C)CC(=O)S(=O)CO + O | -164